# Computed reaction thermochemistry (isolated molecules, 298.15 K, machine-learned potential, ±0.03 eV)

{"reaction": "O=C(O)C1OCC(O)C1Cl + hydrogen chloride (Cl) = O=C(O)C1CC(O)CO1 + chlorine (ClCl)", "type": "reverse of the chlorination of a saturated carbon", "reaction_enthalpy_ev": 1.161}
{"reaction": "O=C(O)C1CC=CO1 + water (O) = O=C(O)C1CC(O)CO1", "type": "reverse of the loss of water", "reaction_enthalpy_ev": -0.373}
{"reaction": "O=C(O)C1C=CCO1 + water (O) = O=C(O)C1CC(O)CO1", "type": "reverse of the loss of water", "reaction_enthalpy_ev": -0.470}
{"reaction": "O=C1COC(C(=O)O)C1 + hydrogen ([H][H]) = O=C(O)C1CC(O)CO1", "type": "reverse of the loss of hydrogen from the alcohol", "reaction_enthalpy_ev": -0.744}
{"reaction": "CNC(=O)C1CC(S)CO1 + water (O) = O=C(O)C1CC(S)CO1 + methylamine (CN)", "type": "reverse of the condensation of the acid with methylamine", "reaction_enthalpy_ev": 0.444}
{"reaction": "COC(=O)C1CC(S)CO1 + water (O) = O=C(O)C1CC(S)CO1 + methanol (CO)", "type": "reverse of the esterification with methanol", "reaction_enthalpy_ev": 0.192}
{"reaction": "SC1CCOC1 + carbon dioxide (O=C=O) = O=C(O)C1CC(S)CO1", "type": "reverse of the loss of carbon dioxide", "reaction_enthalpy_ev": 0.243}
{"reaction": "CC1CC(S)CO1 + formic acid (O=CO) = O=C(O)C1CC(S)CO1 + methane (C)", "type": "reverse of the exchange of groups with methane", "reaction_enthalpy_ev": -0.275}
{"reaction": "COC(=O)C1CCOC1 + water (O) = O=C(O)C1CCOC1 + methanol (CO)", "type": "reverse of the esterification with methanol", "reaction_enthalpy_ev": 0.218}
{"reaction": "tetrahydrofuran (C1CCOC1) + carbon dioxide (O=C=O) = O=C(O)C1CCOC1", "type": "reverse of the loss of carbon dioxide", "reaction_enthalpy_ev": 0.244}
{"reaction": "CC1CCOC1 + formic acid (O=CO) = O=C(O)C1CCOC1 + methane (C)", "type": "reverse of the exchange of groups with methane", "reaction_enthalpy_ev": -0.390}
{"reaction": "O=C(O)C1COC(Cl)C1 + hydrogen chloride (Cl) = O=C(O)C1CCOC1 + chlorine (ClCl)", "type": "reverse of the chlorination of a saturated carbon", "reaction_enthalpy_ev": 1.500}
{"reaction": "NC1COC(C=O)C1 + hydrogen bromide (Br) = O=CC1CC(Br)CO1 + ammonia (N)", "type": "reverse of the exchange of bromine for amino", "reaction_enthalpy_ev": -0.101}
{"reaction": "OC(O)C1CC(Br)CO1 = O=CC1CC(Br)CO1 + water (O)", "type": "reverse of the hydration of the carbonyl group", "reaction_enthalpy_ev": 0.441}
{"reaction": "ON=CC1CC(Br)CO1 + water (O) = O=CC1CC(Br)CO1 + hydroxylamine (NO)", "type": "reverse of the oxime formation", "reaction_enthalpy_ev": 0.564}
{"reaction": "O=CC1C=CCO1 + hydrogen bromide (Br) = O=CC1CC(Br)CO1", "type": "reverse of the loss of hydrogen bromide", "reaction_enthalpy_ev": -0.708}
{"reaction": "OC(O)C1CC(Cl)CO1 = O=CC1CC(Cl)CO1 + water (O)", "type": "reverse of the hydration of the carbonyl group", "reaction_enthalpy_ev": 0.440}
{"reaction": "O=CC1CC(Cl)(Cl)CO1 + hydrogen chloride (Cl) = O=CC1CC(Cl)CO1 + chlorine (ClCl)", "type": "reverse of the chlorination of a saturated carbon", "reaction_enthalpy_ev": 1.155}
{"reaction": "O=CC1C=CCO1 + hydrogen chloride (Cl) = O=CC1CC(Cl)CO1", "type": "reverse of the loss of hydrogen chloride", "reaction_enthalpy_ev": -0.632}
{"reaction": "O=C(O)C1CC(Cl)CO1 + water (O) = O=CC1CC(Cl)CO1 + hydrogen peroxide (OO)", "type": "reverse of the oxidation of the C(=O)-H group with hydrogen peroxide", "reaction_enthalpy_ev": 3.807}
{"reaction": "N#CC(O)C1CC(O)CO1 = O=CC1CC(O)CO1 + hydrogen cyanide (C#N)", "type": "reverse of the addition of hydrogen cyanide to the carbonyl group", "reaction_enthalpy_ev": 0.716}
{"reaction": "O=CC1OCC(O)C1Cl + hydrogen chloride (Cl) = O=CC1CC(O)CO1 + chlorine (ClCl)", "type": "reverse of the chlorination of a saturated carbon", "reaction_enthalpy_ev": 1.184}
{"reaction": "O=CC1CC(O)C(Cl)O1 + hydrogen chloride (Cl) = O=CC1CC(O)CO1 + chlorine (ClCl)", "type": "reverse of the chlorination of a saturated carbon", "reaction_enthalpy_ev": 1.450}
{"reaction": "O=CC1CC(=O)CO1 + hydrogen ([H][H]) = O=CC1CC(O)CO1", "type": "reverse of the loss of hydrogen from the alcohol", "reaction_enthalpy_ev": -0.734}
{"reaction": "O=CC1COC(Cl)(Br)C1 + hydrogen chloride (Cl) = O=CC1COC(Br)C1 + chlorine (ClCl)", "type": "reverse of the chlorination of a saturated carbon", "reaction_enthalpy_ev": 1.147}
{"reaction": "O=CC1CC(Br)OC1Cl + hydrogen chloride (Cl) = O=CC1COC(Br)C1 + chlorine (ClCl)", "type": "reverse of the chlorination of a saturated carbon", "reaction_enthalpy_ev": 1.327}
{"reaction": "OCC1COC(Br)C1 = O=CC1COC(Br)C1 + hydrogen ([H][H])", "type": "reverse of the hydrogenation of the C=O bond", "reaction_enthalpy_ev": 0.794}
{"reaction": "COC(O)C1COC(Br)C1 = O=CC1COC(Br)C1 + methanol (CO)", "type": "reverse of the addition of methanol to the carbonyl group", "reaction_enthalpy_ev": 0.595}
{"reaction": "O=CC1CC(CO)CO1 = O=CC1COC(C=O)C1 + hydrogen ([H][H])", "type": "reverse of the hydrogenation of the C=O bond", "reaction_enthalpy_ev": 0.801}
{"reaction": "O=CC1COC(C(=O)O)C1 + water (O) = O=CC1COC(C=O)C1 + hydrogen peroxide (OO)", "type": "reverse of the oxidation of the C(=O)-H group with hydrogen peroxide", "reaction_enthalpy_ev": 3.813}
{"reaction": "O=CC1CC(C=NO)CO1 + water (O) = O=CC1COC(C=O)C1 + hydroxylamine (NO)", "type": "reverse of the oxime formation", "reaction_enthalpy_ev": 0.579}
{"reaction": "COC(O)C1CC(C=O)CO1 = O=CC1COC(C=O)C1 + methanol (CO)", "type": "reverse of the addition of methanol to the carbonyl group", "reaction_enthalpy_ev": 0.593}
{"reaction": "O=CC1COC(C(O)Cl)C1 + hydrogen chloride (Cl) = O=CC1COC(CO)C1 + chlorine (ClCl)", "type": "reverse of the chlorination of a saturated carbon", "reaction_enthalpy_ev": 1.386}
{"reaction": "O=CC1COC(C=O)C1 + hydrogen ([H][H]) = O=CC1COC(CO)C1", "type": "reverse of the loss of hydrogen from the alcohol", "reaction_enthalpy_ev": -0.931}
{"reaction": "COC(O)C1COC(CO)C1 = O=CC1COC(CO)C1 + methanol (CO)", "type": "reverse of the addition of methanol to the carbonyl group", "reaction_enthalpy_ev": 0.505}
{"reaction": "N#CC(O)C1COC(CO)C1 = O=CC1COC(CO)C1 + hydrogen cyanide (C#N)", "type": "reverse of the addition of hydrogen cyanide to the carbonyl group", "reaction_enthalpy_ev": 0.545}
{"reaction": "N#CC(O)C1COC(O)C1 = O=CC1COC(O)C1 + hydrogen cyanide (C#N)", "type": "reverse of the addition of hydrogen cyanide to the carbonyl group", "reaction_enthalpy_ev": 0.615}
{"reaction": "O=CC1(Cl)COC(O)C1 + hydrogen chloride (Cl) = O=CC1COC(O)C1 + chlorine (ClCl)", "type": "reverse of the chlorination of a saturated carbon", "reaction_enthalpy_ev": 1.254}
{"reaction": "O=C(O)C1COC(O)C1 + water (O) = O=CC1COC(O)C1 + hydrogen peroxide (OO)", "type": "reverse of the oxidation of the C(=O)-H group with hydrogen peroxide", "reaction_enthalpy_ev": 3.834}
{"reaction": "O=CC1CC(O)OC1Cl + hydrogen chloride (Cl) = O=CC1COC(O)C1 + chlorine (ClCl)", "type": "reverse of the chlorination of a saturated carbon", "reaction_enthalpy_ev": 1.407}
{"reaction": "OC(O)C1COC(S)C1 = O=CC1COC(S)C1 + water (O)", "type": "reverse of the hydration of the carbonyl group", "reaction_enthalpy_ev": 0.325}
{"reaction": "O=C(O)C1COC(S)C1 + water (O) = O=CC1COC(S)C1 + hydrogen peroxide (OO)", "type": "reverse of the oxidation of the C(=O)-H group with hydrogen peroxide", "reaction_enthalpy_ev": 3.828}
{"reaction": "O=CC1COC(S)C1Cl + hydrogen chloride (Cl) = O=CC1COC(S)C1 + chlorine (ClCl)", "type": "reverse of the chlorination of a saturated carbon", "reaction_enthalpy_ev": 1.172}
{"reaction": "N#CC(O)C1COC(S)C1 = O=CC1COC(S)C1 + hydrogen cyanide (C#N)", "type": "reverse of the addition of hydrogen cyanide to the carbonyl group", "reaction_enthalpy_ev": 0.598}
{"reaction": "O=NOC1CC(=O)CO1 + hydrogen ([H][H]) = O=NOC1CC(O)CO1", "type": "reverse of the loss of hydrogen from the alcohol", "reaction_enthalpy_ev": -0.713}
{"reaction": "O=NOC1OCC(O)C1Cl + hydrogen chloride (Cl) = O=NOC1CC(O)CO1 + chlorine (ClCl)", "type": "reverse of the chlorination of a saturated carbon", "reaction_enthalpy_ev": 1.196}
{"reaction": "O=NOC1CC=CO1 + water (O) = O=NOC1CC(O)CO1", "type": "reverse of the loss of water", "reaction_enthalpy_ev": -0.388}
{"reaction": "O=NOC1CC(O)(Cl)CO1 + hydrogen chloride (Cl) = O=NOC1CC(O)CO1 + chlorine (ClCl)", "type": "reverse of the chlorination of a saturated carbon", "reaction_enthalpy_ev": 1.350}